## Conformers of C#CC/C=C/CC#N, computed (gas phase, atoms numbered as in the SMILES, hydrogens last, machine-learned potential, ±0.1 kcal/mol)

{"conformer": "1", "shape": "C2-C3-C4-C5 1°; C4-C5-C6-C7 0°", "relative_energy_kcal_per_mol": 0.00}
{"conformer": "2", "shape": "C2-C3-C4-C5 -2°; C4-C5-C6-C7 120°", "relative_energy_kcal_per_mol": 1.09}
{"conformer": "3", "shape": "C2-C3-C4-C5 122°; C4-C5-C6-C7 -2°", "relative_energy_kcal_per_mol": 1.19}
{"conformer": "4", "shape": "C2-C3-C4-C5 122°; C4-C5-C6-C7 -124°", "relative_energy_kcal_per_mol": 1.67}
{"conformer": "5", "shape": "C2-C3-C4-C5 124°; C4-C5-C6-C7 122°", "relative_energy_kcal_per_mol": 1.88}